# Computed deprotonation enthalpies (gas phase, 298.15 K, ±1.9 kJ/mol)

## CC#CCCC#N

ion formed: atom | deprotonation enthalpy (kJ/mol)
CC#CC[CH-]C#N: C | 1561

## NC(=O)Oc1cnsc1

[NH-]C(=O)Oc1cnsc1: N | 1452